Conformers, computed (isolated molecules, atoms numbered as in the SMILES, hydrogens last, ±0.4 kJ/mol)

CO[C@H]1CC[C@H](C(C)=O)CC1

| conformer | shape | energy above the lowest (kJ/mol) |
| --- | --- | --- |
| 1 | C1-O2-C3-C4 167°; C5-C6-C7-C8 85°; O2 on C3 equatorial; C7 on C6 equatorial | 0.0 |
| 2 | C1-O2-C3-C4 165°; C5-C6-C7-C8 154°; O2 on C3 equatorial; C7 on C6 equatorial | 0.4 |
| 3 | C1-O2-C3-C4 167°; C5-C6-C7-C8 71°; O2 on C3 axial; C7 on C6 axial | 3.5 |
| 4 | C1-O2-C3-C4 72°; C5-C6-C7-C8 76°; O2 on C3 axial; C7 on C6 axial | 3.9 |
| 5 | C1-O2-C3-C4 73°; C5-C6-C7-C8 -43°; O2 on C3 equatorial; C7 on C6 equatorial | 4.1 |

CO[C@H]1CC[C@H](CC#N)CC1

| conformer | shape | energy above the lowest (kJ/mol) |
| --- | --- | --- |
| 1 | C1-O2-C3-C4 76°; C5-C6-C7-C8 -62°; O2 on C3 equatorial; C7 on C6 equatorial | 0.0 |
| 2 | C1-O2-C3-C4 165°; C5-C6-C7-C8 177°; O2 on C3 equatorial; C7 on C6 equatorial | 0.4 |
| 3 | C1-O2-C3-C4 -58°; C5-C6-C7-C8 61°; O2 on C3 equatorial; C7 on C6 equatorial | 9.4 |
| 4 | C1-O2-C3-C4 67°; C5-C6-C7-C8 -65° | 20.2 |
| 5 | C1-O2-C3-C4 66°; C5-C6-C7-C8 57° | 21.9 |

CO[C@H]1CC[C@H](NC(C)=O)CC1

| conformer | shape | energy above the lowest (kJ/mol) |
| --- | --- | --- |
| 1 | C1-O2-C3-C4 71°; C5-C6-N7-C8 77°; C6-N7-C8-C9 -178°; O2 on C3 equatorial; N7 on C6 equatorial | 0.0 |
| 2 | C1-O2-C3-C4 69°; C5-C6-N7-C8 77°; C6-N7-C8-C9 176°; O2 on C3 axial; N7 on C6 axial | 2.8 |
| 3 | C1-O2-C3-C4 -57°; C5-C6-N7-C8 78°; C6-N7-C8-C9 -177°; O2 on C3 equatorial; N7 on C6 equatorial | 8.7 |
| 4 | C1-O2-C3-C4 75°; C5-C6-N7-C8 153°; C6-N7-C8-C9 -13°; O2 on C3 equatorial; N7 on C6 equatorial | 10.9 |
| 5 | C1-O2-C3-C4 167°; C5-C6-N7-C8 84°; C6-N7-C8-C9 9°; O2 on C3 axial; N7 on C6 axial | 13.5 |